Acidities of C#CCC(=S)C#C (calculated, gas phase, 298.15 K, from a machine-learned potential, ±1.8 kJ/mol)

| ion formed | atom | deprotonation enthalpy (kJ/mol) |
| --- | --- | --- |
| [C-]#CC(=S)CC#C | C | 1486 |
| [C-]#CCC(=S)C#C | C | 1554 |